One bond to hydrogen stretched or pressed: calculated positions (Å) and forces (eV/Å, ±0.009); atoms in the order of the SMILES, hydrogens last

molecule,bond,relaxed length (Å),length (Å),"force on H, away from its neighbour (eV/Å)",energy above the relaxed shape (eV)
C=C(F)/C=C\Cl,C4–H9,1.083,0.996,3.888,0.154
CCC(=O)SCF,C2–H12,1.091,1.309,-3.882,0.517

C=C(F)/C=C\Cl:

atom,x (Å),y (Å),z (Å),Fx (eV/Å),Fy (eV/Å),Fz (eV/Å)
C1,-0.054,1.043,1.267,0.021,0.040,-0.006
C2,0.381,0.853,0.023,-0.056,-0.020,0.118
F3,1.083,1.851,-0.563,0.001,-0.013,-0.023
C4,0.246,-0.273,-0.885,-1.622,-0.526,3.287
C5,-0.362,-1.451,-0.721,-0.042,0.019,0.117
Cl6,-1.193,-1.967,0.691,0.008,-0.008,-0.027
H7,0.163,1.975,1.765,-0.005,-0.019,-0.005
H8,-0.615,0.281,1.775,-0.006,-0.005,0.004
H9,0.681,-0.135,-1.770,1.698,0.534,-3.457
H10,-0.371,-2.189,-1.506,0.005,0.000,-0.009

CCC(=O)SCF:

atom,x (Å),y (Å),z (Å),Fx (eV/Å),Fy (eV/Å),Fz (eV/Å)
C1,0.001,1.638,-1.764,0.051,0.139,0.153
C2,0.792,0.878,-0.715,1.396,2.058,2.089
C3,-0.066,-0.092,0.061,0.121,0.123,0.204
O4,-1.180,-0.417,-0.249,0.004,0.029,-0.056
S5,0.765,-0.730,1.522,-0.017,0.011,0.005
C6,-0.471,-1.908,2.050,0.022,-0.019,-0.043
F7,-0.255,-3.151,1.498,-0.008,0.004,0.008
H8,-0.783,2.234,-1.302,0.003,-0.010,-0.014
H9,0.656,2.304,-2.321,0.013,0.001,-0.010
H10,-0.474,0.952,-2.461,0.021,-0.046,0.011
H11,1.592,0.290,-1.171,0.093,0.138,0.142
H12,1.371,1.683,0.139,-1.698,-2.430,-2.507
H13,-1.443,-1.549,1.724,-0.008,0.003,0.012
H14,-0.407,-1.996,3.131,0.006,-0.001,0.003